# Computed conformers (gas phase, atoms numbered as in the SMILES, hydrogens last, from a machine-learned potential, ±0.1 kcal/mol)

## CC(=O)c1ccccc1S

conformer: shape, energy above the lowest (kcal/mol)
1: C1-C2-C4-C5 1°; C8-C9-S10-H18 180°, 0.00
2: C1-C2-C4-C5 -153°; C8-C9-S10-H18 -9°, 3.18

## CC(C)(C/C=N/O)C(C)(C)N(C(=O)CC#N)c1nc(O)[nH]c1F

1: C1-C2-C4-C5 -55°; C2-C4-C5-N6 113°; C5-N6-O7-H33 -178°; C1-C2-C8-C9 -43°; C2-C8-N11-C12 88°, 0.00
2: C1-C2-C4-C5 -50°; C2-C4-C5-N6 116°; C5-N6-O7-H33 -179°; C1-C2-C8-C9 -46°; C2-C8-N11-C12 85°, 0.32
3: C1-C2-C4-C5 61°; C2-C4-C5-N6 110°; C5-N6-O7-H33 -178°; C1-C2-C8-C9 -164°; C2-C8-N11-C12 90°, 0.96
4: C1-C2-C4-C5 -66°; C2-C4-C5-N6 113°; C5-N6-O7-H33 179°; C1-C2-C8-C9 166°; C2-C8-N11-C12 80°, 1.47
5: C1-C2-C4-C5 40°; C2-C4-C5-N6 109°; C5-N6-O7-H33 -179°; C1-C2-C8-C9 177°; C2-C8-N11-C12 167°, 4.60

## CC(C)(C/C=N\O)C(C)(C)N(C(=O)CC#N)c1nc(O)[nH]c1F

1: C1-C2-C4-C5 -63°; C2-C4-C5-N6 104°; C5-N6-O7-H33 178°; C1-C2-C8-C9 47°; C2-C8-N11-C12 -86°, 0.00
2: C1-C2-C4-C5 -58°; C2-C4-C5-N6 101°; C5-N6-O7-H33 177°; C1-C2-C8-C9 -44°; C2-C8-N11-C12 88°, 0.41
3: C1-C2-C4-C5 -39°; C2-C4-C5-N6 103°; C5-N6-O7-H33 178°; C1-C2-C8-C9 -172°; C2-C8-N11-C12 -173°, 4.82
4: C1-C2-C4-C5 -150°; C2-C4-C5-N6 105°; C5-N6-O7-H33 178°; C1-C2-C8-C9 -172°; C2-C8-N11-C12 -166°, 5.42
5: C1-C2-C4-C5 -37°; C2-C4-C5-N6 104°; C5-N6-O7-H33 178°; C1-C2-C8-C9 -47°; C2-C8-N11-C12 173°, 6.68

## C=C(C)C/C(C#CC)=N/O

1: C1-C2-C4-C5 -119°; C2-C4-C5-C6 61°; C5-N9-O10-H21 179°, 0.00
2: C1-C2-C4-C5 119°; C2-C4-C5-C6 -62°; C5-N9-O10-H21 -179°, 0.03
3: C1-C2-C4-C5 121°; C2-C4-C5-C6 -60°; C5-N9-O10-H21 -179°, 0.03
4: C1-C2-C4-C5 11°; C2-C4-C5-C6 72°; C5-N9-O10-H21 180°, 0.76